**Computed conformers (gas phase, atoms numbered as in the SMILES, hydrogens last, ±0.4 kJ/mol)**

N#Cc1ccc(C[C@@H](F)CO)cc1

conformer: shape | relative energy (kJ/mol)
- 1: C5-C6-C7-C8 -86°; C6-C7-C8-F9 177°; C7-C8-C10-O11 -53°; C8-C10-O11-H21 -63° | 0.0
- 2: C5-C6-C7-C8 96°; C6-C7-C8-F9 63°; C7-C8-C10-O11 -180°; C8-C10-O11-H21 57° | 4.0
- 3: C5-C6-C7-C8 -73°; C6-C7-C8-F9 173°; C7-C8-C10-O11 180°; C8-C10-O11-H21 58° | 4.4
- 4: C5-C6-C7-C8 73°; C6-C7-C8-F9 -67°; C7-C8-C10-O11 176°; C8-C10-O11-H21 60° | 4.8
- 5: C5-C6-C7-C8 80°; C6-C7-C8-F9 -66°; C7-C8-C10-O11 59°; C8-C10-O11-H21 175° | 6.0

CN(C)[C@@H](Br)CC(=O)O

- 1: C1-N2-C4-Br5 -67°; N2-C4-C6-C7 162°; C4-C6-C7-O8 -30°; C6-C7-O9-H19 178° | 0.0
- 2: C1-N2-C4-Br5 -65°; N2-C4-C6-C7 60°; C4-C6-C7-O8 63°; C6-C7-O9-H19 179° | 0.4
- 3: C1-N2-C4-Br5 66°; N2-C4-C6-C7 171°; C4-C6-C7-O8 140°; C6-C7-O9-H19 -179° | 3.3
- 4: C1-N2-C4-Br5 -61°; N2-C4-C6-C7 59°; C4-C6-C7-O8 153°; C6-C7-O9-H19 2°; hydrogen bond O9-H···N2 1.84 Å | 5.8
- 5: C1-N2-C4-Br5 -69°; N2-C4-C6-C7 -92°; C4-C6-C7-O8 71°; C6-C7-O9-H19 179° | 16.0

NC(N)(/C=N/O)c1cn[nH]n1

- 1: H12-N1-C2-N3 32°; N1-C2-N3-H14 -163°; N1-C2-C4-N5 -15°; C4-N5-O6-H17 -177°; N1-C2-C7-C8 -19° | 0.0
- 2: H12-N1-C2-N3 -85°; N1-C2-N3-H14 66°; N1-C2-C4-N5 -5°; C4-N5-O6-H17 -178°; N1-C2-C7-C8 144° | 0.0
- 3: H12-N1-C2-N3 168°; N1-C2-N3-H14 58°; N1-C2-C4-N5 -10°; C4-N5-O6-H17 -179°; N1-C2-C7-C8 -13° | 3.1
- 4: H12-N1-C2-N3 -81°; N1-C2-N3-H14 -37°; N1-C2-C4-N5 -23°; C4-N5-O6-H17 -177°; N1-C2-C7-C8 91° | 4.2